Distorted molecules: calculated positions (Å) and forces (kJ/mol/Å, ±0.9); atoms in the order of the SMILES, hydrogens last

## C=C[C@@H]1[C@H]2C=CC=C[C@@H]12

Energy above the relaxed shape: 53.4 kJ/mol

atom x y z Fx Fy Fz
C1 2.618 1.442 0.717 -85.6 -135.6 314.5
C2 1.777 1.370 -0.316 -8.5 -12.7 31.3
C3 0.453 0.713 -0.326 -4.8 -2.0 -2.9
C4 -0.048 -0.071 0.848 -0.4 -2.0 -1.8
C5 -1.488 -0.081 1.137 -1.6 -0.1 -2.9
C6 -2.388 -0.537 0.245 3.3 -0.7 1.5
C7 -1.971 -1.222 -0.965 -0.7 0.7 0.6
C8 -0.669 -1.423 -1.241 2.0 -0.1 -2.2
C9 0.391 -0.795 -0.447 0.6 0.1 3.2
H10 2.325 0.954 1.882 93.5 152.8 -362.1
H11 3.581 1.918 0.610 1.8 -4.5 19.3
H12 2.077 1.808 -1.261 5.4 1.9 1.7
H13 -0.317 1.225 -0.891 0.7 0.8 0.2
H14 0.617 -0.138 1.697 -2.2 -0.1 -2.0
H15 -1.813 0.278 2.104 0.1 0.5 0.5
H16 -3.443 -0.498 0.478 -1.6 0.4 0.4
H17 -2.729 -1.671 -1.592 -0.8 -0.7 -0.4
H18 -0.376 -2.071 -2.057 -0.7 0.8 1.0
H19 1.356 -1.284 -0.425 -0.5 0.4 0.0

Bond to hydrogen, length, relaxed length, force on H away from its neighbour:
C1–H10 1.297 1.081 -404.0
C1–H11 1.080 1.080 -2.3
C2–H12 1.084 1.084 0.8
C3–H13 1.084 1.084 -0.2
C4–H14 1.081 1.081 -2.9
C5–H15 1.081 1.081 0.6
C6–H16 1.081 1.081 1.7
C7–H17 1.081 1.081 1.1
C8–H18 1.082 1.082 -1.4
C9–H19 1.082 1.082 -0.6

## C=C(CO/C=C\C#N)SC

Energy above the relaxed shape: 19.6 kJ/mol

atom x y z Fx Fy Fz
C1 -1.526 1.793 -1.407 -80.7 91.3 -23.4
C2 -0.558 0.935 -1.118 99.4 -33.9 42.7
C3 0.405 1.220 0.021 -21.5 -99.0 -94.9
O4 0.504 0.140 0.931 115.2 -23.1 -8.5
C5 -0.596 -0.242 1.535 -203.2 77.3 -34.6
C6 -0.644 -1.228 2.425 84.1 -34.5 21.3
C7 0.505 -1.980 2.802 170.8 -95.1 25.3
N8 1.469 -2.603 3.070 -163.1 102.1 -37.2
S9 -0.394 -0.594 -1.961 -135.3 3.1 -23.2
C10 1.324 -0.949 -1.910 49.4 104.8 -16.4
H11 -1.688 2.673 -0.770 10.5 -41.9 -31.2
H12 -2.175 1.689 -2.280 22.7 -9.7 35.9
H13 1.418 1.342 -0.354 -1.8 17.1 2.4
H14 0.078 2.078 0.543 -21.6 112.1 48.2
H15 -1.545 0.289 1.248 98.5 -49.4 31.1
H16 -1.558 -1.476 2.883 -85.0 -18.5 33.5
H17 1.668 -1.055 -0.914 33.4 -17.9 94.1
H18 1.881 -0.158 -2.403 16.4 -8.5 -14.0
H19 1.457 -1.866 -2.424 11.9 -76.3 -51.1

Bond to hydrogen, length, relaxed length, force on H away from its neighbour:
C1–H11 1.098 1.082 -53.2
C1–H12 1.093 1.081 -41.2
C3–H13 1.087 1.087 -0.6
C3–H14 1.056 1.092 121.6
C5–H15 1.125 1.083 -114.4
C6–H16 1.052 1.078 92.8
C10–H17 1.059 1.087 101.1
C10–H18 1.086 1.086 8.6
C10–H19 1.060 1.087 92.3